**Conformers (calculated, isolated molecules, atoms numbered as in the SMILES, hydrogens last, from a machine-learned potential, ±0.4 kJ/mol)**

CNc1nnc(NC(=O)N(/C=N/O)C(=O)c2nnno2)s1

| conformer | shape | ΔE (kJ/mol) |
| --- | --- | --- |
| 1 | C1-N2-C3-N4 -11°; N5-C6-N7-C8 -175°; C6-N7-C8-O9 -2°; N7-C8-N10-C11 -19°; C8-N10-C11-N12 11°; hydrogen bond N7-H···N12 1.88 Å | 0.0 |
| 2 | C1-N2-C3-N4 158°; N5-C6-N7-C8 -175°; C6-N7-C8-O9 -3°; N7-C8-N10-C11 -20°; C8-N10-C11-N12 12°; hydrogen bond N7-H···N12 1.89 Å | 2.0 |
| 3 | C1-N2-C3-N4 -11°; N5-C6-N7-C8 -177°; C6-N7-C8-O9 -2°; N7-C8-N10-C11 -14°; C8-N10-C11-N12 9°; hydrogen bond N7-H···N12 1.85 Å | 3.6 |
| 4 | C1-N2-C3-N4 -156°; N5-C6-N7-C8 -178°; C6-N7-C8-O9 0°; N7-C8-N10-C11 -176°; C8-N10-C11-N12 137°; hydrogen bond N7-H···O15 1.86 Å | 6.2 |

CNc1nnc(NC(=O)N(/C=N\O)C(=O)c2nnno2)s1

| conformer | shape | ΔE (kJ/mol) |
| --- | --- | --- |
| 1 | C1-N2-C3-N4 -12°; N5-C6-N7-C8 180°; C6-N7-C8-O9 0°; N7-C8-N10-C11 175°; C8-N10-C11-N12 -128°; hydrogen bond N7-H···O15 1.86 Å | 0.0 |
| 2 | C1-N2-C3-N4 -11°; N5-C6-N7-C8 180°; C6-N7-C8-O9 0°; N7-C8-N10-C11 176°; C8-N10-C11-N12 -128°; hydrogen bond N7-H···O15 1.86 Å | 8.4 |
| 3 | C1-N2-C3-N4 11°; N5-C6-N7-C8 169°; C6-N7-C8-O9 12°; N7-C8-N10-C11 33°; C8-N10-C11-N12 42° | 12.3 |
| 4 | C1-N2-C3-N4 -11°; N5-C6-N7-C8 -170°; C6-N7-C8-O9 -11°; N7-C8-N10-C11 -29°; C8-N10-C11-N12 -45° | 16.5 |
| 5 | C1-N2-C3-N4 -157°; N5-C6-N7-C8 180°; C6-N7-C8-O9 -2°; N7-C8-N10-C11 -30°; C8-N10-C11-N12 137° | 20.7 |

COC/C=C/[C@@H](O)OC(F)(F)F

| conformer | shape | ΔE (kJ/mol) |
| --- | --- | --- |
| 1 | C1-O2-C3-C4 180°; O2-C3-C4-C5 -1°; C4-C5-C6-O7 -125°; C5-C6-O7-H21 46°; C5-C6-O8-C9 147° | 0.0 |
| 2 | C1-O2-C3-C4 82°; O2-C3-C4-C5 8°; C4-C5-C6-O7 5°; C5-C6-O7-H21 -172°; C5-C6-O8-C9 149° | 2.2 |
| 3 | C1-O2-C3-C4 -70°; O2-C3-C4-C5 123°; C4-C5-C6-O7 8°; C5-C6-O7-H21 -171°; C5-C6-O8-C9 150° | 2.8 |
| 4 | C1-O2-C3-C4 -177°; O2-C3-C4-C5 -125°; C4-C5-C6-O7 11°; C5-C6-O7-H21 -171°; C5-C6-O8-C9 149° | 3.5 |
| 5 | C1-O2-C3-C4 -179°; O2-C3-C4-C5 1°; C4-C5-C6-O7 113°; C5-C6-O7-H21 46°; C5-C6-O8-C9 146° | 3.8 |